**Isomers of C9H20FNO2S2Si (calculated, isolated molecules, 298.15 K, ±0.011 eV)**

isomer: ΔH relative to the lowest isomer listed (eV)
- C[Si](C)(CS(N)(=O)=O)[C@H]1CCCSC[C@@H]1F: 0.000
- C[Si](C)(CS(N)(=O)=O)[C@H]1CCCSC[C@H]1F: 0.016